## Conformers of FCCOCOCc1cccs1, computed (isolated molecules, atoms numbered as in the SMILES, hydrogens last, ±0.1 kcal/mol)

conformer	shape	ΔE (kcal/mol)
1	F1-C2-C3-O4 70°; C2-C3-O4-C5 -176°; C3-O4-C5-O6 -65°; O4-C5-O6-C7 -64°; C5-O6-C7-C8 92°	0.00
2	F1-C2-C3-O4 -61°; C2-C3-O4-C5 -80°; C3-O4-C5-O6 75°; O4-C5-O6-C7 61°; C5-O6-C7-C8 61°	0.37
3	F1-C2-C3-O4 -71°; C2-C3-O4-C5 155°; C3-O4-C5-O6 -65°; O4-C5-O6-C7 -63°; C5-O6-C7-C8 -176°	0.46
4	F1-C2-C3-O4 60°; C2-C3-O4-C5 83°; C3-O4-C5-O6 -69°; O4-C5-O6-C7 -65°; C5-O6-C7-C8 169°	0.59
5	F1-C2-C3-O4 180°; C2-C3-O4-C5 178°; C3-O4-C5-O6 65°; O4-C5-O6-C7 64°; C5-O6-C7-C8 -93°	0.81